Calculated tautomers (gas phase, 298.15 K, ±0.2 to 0.7 kcal/mol)

tautomer A: tautomer B; ΔH (A to B) (kcal/mol); ΔG (A to B) (kcal/mol); B at equilibrium (%)
- [N-]=[N+]=NC=[N+]([O-])O: [N-]=[N+]=NC[N+](=O)[O-]; -10.2; -9.9; >99
- CC(O)=C1CCC(OC(F)(F)F)C1: CC(=O)C1CCC(OC(F)(F)F)C1; -9.4; -9.7; >99
- C=C(O)C1CCC(OC(F)(F)F)C1: CC(=O)C1CCC(OC(F)(F)F)C1; -12.4; -12.9; >99
- O=CCC=CC(O)=CBr: O=CCC=CC(=O)CBr; -5.8; -6.0; >99
- O=C(C=CC=CO)CBr: O=CCC=CC(=O)CBr; -1.5; -1.7; 95
- O=CC=CCC(=O)CBr: O=CCC=CC(=O)CBr; 1.5; 1.7; 5
- OC=CC=CC(O)=CBr: O=CCC=CC(=O)CBr; -8.0; -8.8; >99
- CC(O)=CO: CC(=O)CO; -10.0; -10.5; >99
- CC(O)C=O: CC(=O)CO; -4.3; -5.1; >99
- C=C(O)CO: CC(=O)CO; -13.6; -14.4; >99
- C#CC1CCC(O)=C(C(=O)O)C1: C#CC1CCC(=O)C(C(=O)O)C1; 3.0; 2.9; <1
- C#CC1CC=C(O)C(C(=O)O)C1: C#CC1CCC(=O)C(C(=O)O)C1; -9.2; -9.0; >99
- C#CC1CC=C(O)C(=C(O)O)C1: C#CC1CCC(=O)C(C(=O)O)C1; -25.4; -24.9; >99
- CC(O)=CC=CC=CCc1ccccc1: CC(=O)CC=C=CCCc1ccccc1; 7.3; 7.6; <1
- C=C(O)CC=C=CCCc1ccccc1: CC(=O)CC=C=CCCc1ccccc1; -12.8; -13.0; >99
- C=C(O)C=CC=CCCc1ccccc1: CC(=O)CC=C=CCCc1ccccc1; 4.6; 4.6; <1
- CC(=O)CC=CC=CCc1ccccc1: CC(=O)CC=C=CCCc1ccccc1; 12.5; 13.3; <1
- N=C(O)CSCCc1ccccc1: NC(=O)CSCCc1ccccc1; -12.9; -12.6; >99
- NC(O)=CSCCc1ccccc1: NC(=O)CSCCc1ccccc1; -17.6; -17.8; >99